Bond lengths and angles (computed, gas phase, atoms numbered as in the SMILES, hydrogens last)

CCCNC(=O)NC

| bond | length (Å) |
| --- | --- |
| C1-C2 | 1.521 |
| C2-C3 | 1.522 |
| C3-N4 | 1.452 |
| N4-C5 | 1.377 |
| C5=O6 | 1.218 |
| C5-N7 | 1.377 |
| N7-C8 | 1.451 |

| angle | value (degrees) |
| --- | --- |
| C1-C2-C3 | 111.4 |
| C2-C3-N4 | 114.0 |
| C3-N4-C5 | 118.4 |
| N4-C5-O6 | 123.2 |
| N4-C5-N7 | 114.1 |
| O6-C5-N7 | 122.6 |
| C5-N7-C8 | 117.8 |

CCCNC(=O)NCC(=O)OC

| bond | length (Å) |
| --- | --- |
| C1-C2 | 1.521 |
| C2-C3 | 1.524 |
| C3-N4 | 1.453 |
| N4-C5 | 1.371 |
| C5=O6 | 1.219 |
| C5-N7 | 1.376 |
| N7-C8 | 1.440 |
| C8-C9 | 1.505 |
| C9=O10 | 1.206 |
| C9-O11 | 1.333 |
| O11-C12 | 1.434 |

| angle | value (degrees) |
| --- | --- |
| C1-C2-C3 | 112.8 |
| C2-C3-N4 | 113.9 |
| C3-N4-C5 | 119.2 |
| N4-C5-O6 | 123.3 |
| N4-C5-N7 | 114.4 |
| O6-C5-N7 | 122.3 |
| C5-N7-C8 | 118.0 |
| N7-C8-C9 | 108.8 |
| C8-C9-O10 | 124.6 |
| C8-C9-O11 | 111.2 |
| O10-C9-O11 | 124.2 |
| C9-O11-C12 | 114.5 |

CCCNC(=O)NCN

| bond | length (Å) |
| --- | --- |
| C1-C2 | 1.521 |
| C2-C3 | 1.522 |
| C3-N4 | 1.450 |
| N4-C5 | 1.363 |
| C5=O6 | 1.220 |
| C5-N7 | 1.390 |
| N7-C8 | 1.443 |
| C8-N9 | 1.460 |

| angle | value (degrees) |
| --- | --- |
| C1-C2-C3 | 111.6 |
| C2-C3-N4 | 113.5 |
| C3-N4-C5 | 119.0 |
| N4-C5-O6 | 124.3 |
| N4-C5-N7 | 114.4 |
| O6-C5-N7 | 121.3 |
| C5-N7-C8 | 122.8 |
| N7-C8-N9 | 109.9 |

CCCNC(=O)NCSC

| bond | length (Å) |
| --- | --- |
| C1-C2 | 1.521 |
| C2-C3 | 1.522 |
| C3-N4 | 1.449 |
| N4-C5 | 1.367 |
| C5=O6 | 1.220 |
| C5-N7 | 1.381 |
| N7-C8 | 1.439 |
| C8-S9 | 1.811 |
| S9-C10 | 1.802 |

| angle | value (degrees) |
| --- | --- |
| C1-C2-C3 | 111.4 |
| C2-C3-N4 | 113.6 |
| C3-N4-C5 | 120.1 |
| N4-C5-O6 | 122.7 |
| N4-C5-N7 | 114.6 |
| O6-C5-N7 | 122.7 |
| C5-N7-C8 | 119.5 |
| N7-C8-S9 | 114.8 |
| C8-S9-C10 | 99.5 |

CCCNC(=O)NC[N+](=O)[O-]

| bond | length (Å) |
| --- | --- |
| C1-C2 | 1.521 |
| C2-C3 | 1.521 |
| C3-N4 | 1.453 |
| N4-C5 | 1.359 |
| C5=O6 | 1.215 |
| C5-N7 | 1.400 |
| N7-C8 | 1.408 |
| C8-N9 | 1.527 |
| N9=O10 | 1.217 |
| N9-O11 | 1.217 |

| angle | value (degrees) |
| --- | --- |
| C1-C2-C3 | 111.4 |
| C2-C3-N4 | 113.6 |
| C3-N4-C5 | 119.5 |
| N4-C5-O6 | 124.3 |
| N4-C5-N7 | 114.0 |
| O6-C5-N7 | 121.7 |
| C5-N7-C8 | 116.1 |
| N7-C8-N9 | 113.2 |
| C8-N9-O10 | 115.6 |
| C8-N9-O11 | 118.1 |
| O10-N9-O11 | 126.3 |

CCCNC(=O)NCc1ccccc1

| bond | length (Å) |
| --- | --- |
| C1-C2 | 1.521 |
| C2-C3 | 1.522 |
| C3-N4 | 1.452 |
| N4-C5 | 1.373 |
| C5=O6 | 1.220 |
| C5-N7 | 1.379 |
| N7-C8 | 1.455 |
| C8-C9 | 1.508 |
| C9:C10 | 1.398 |
| C10:C11 | 1.388 |
| C11:C12 | 1.393 |
| C12:C13 | 1.388 |
| C13:C14 | 1.393 |
| C14:C9 | 1.392 |

| angle | value (degrees) |
| --- | --- |
| C1-C2-C3 | 111.4 |
| C2-C3-N4 | 113.9 |
| C3-N4-C5 | 118.9 |
| N4-C5-O6 | 122.8 |
| N4-C5-N7 | 114.0 |
| O6-C5-N7 | 123.2 |
| C5-N7-C8 | 119.0 |
| N7-C8-C9 | 113.3 |
| C8-C9-C10 | 120.3 |
| C8-C9-C14 | 120.7 |
| C10-C9-C14 | 119.1 |
| C9-C10-C11 | 120.3 |
| C10-C11-C12 | 120.3 |
| C11-C12-C13 | 119.8 |